Conformers (computed, gas phase, atoms numbered as in the SMILES, hydrogens last, from a machine-learned potential, ±0.4 kJ/mol)

O=S(=O)(Nc1ncccn1)C1CCCCC1

{"conformer": "1", "shape": "O1-S2-N4-C5 -164°; S2-N4-C5-N6 -33°; O1-S2-C11-C12 72°; S2 on C11 equatorial", "delta_e_kj_per_mol": 0.00}
{"conformer": "2", "shape": "O1-S2-N4-C5 145°; S2-N4-C5-N6 39°; O1-S2-C11-C12 49°; S2 on C11 equatorial", "delta_e_kj_per_mol": 8.32}
{"conformer": "3", "shape": "O1-S2-N4-C5 144°; S2-N4-C5-N6 -142°; O1-S2-C11-C12 -67°; S2 on C11 equatorial", "delta_e_kj_per_mol": 9.13}

O=S(=O)(Nc1ncccn1)[C@@H]1CCc2nc3cnnnc3cc21

{"conformer": "1", "shape": "O1-S2-N4-C5 -168°; S2-N4-C5-N6 -32°; O1-S2-C11-C12 61°", "delta_e_kj_per_mol": 0.00}
{"conformer": "2", "shape": "O1-S2-N4-C5 165°; S2-N4-C5-N6 33°; O1-S2-C11-C12 43°", "delta_e_kj_per_mol": 1.78}
{"conformer": "3", "shape": "O1-S2-N4-C5 -150°; S2-N4-C5-N6 -38°; O1-S2-C11-C12 -57°", "delta_e_kj_per_mol": 3.26}
{"conformer": "4", "shape": "O1-S2-N4-C5 -173°; S2-N4-C5-N6 12°; O1-S2-C11-C12 -54°", "delta_e_kj_per_mol": 4.76}
{"conformer": "5", "shape": "O1-S2-N4-C5 146°; S2-N4-C5-N6 -141°; O1-S2-C11-C12 175°", "delta_e_kj_per_mol": 6.71}